## Conformers of O=C(O)C[P@@H]CB(O)O, calculated (gas phase, atoms numbered as in the SMILES, hydrogens last, from a machine-learned potential, ±0.1 kcal/mol)

conformer,shape,ΔE (kcal/mol)
1,O1-C2-O3-H10 -1°; O1-C2-C4-P5 86°; C2-C4-P5-C6 -49°; C4-P5-C6-B7 -63°; P5-C6-B7-O8 85°; hydrogen bond O8-H···O1 1.86 Å,0.00
2,O1-C2-O3-H10 -1°; O1-C2-C4-P5 86°; C2-C4-P5-C6 -49°; C4-P5-C6-B7 -65°; P5-C6-B7-O8 87°; hydrogen bond O8-H···O1 1.89 Å,2.53
3,O1-C2-O3-H10 -1°; O1-C2-C4-P5 84°; C2-C4-P5-C6 -169°; C4-P5-C6-B7 175°; P5-C6-B7-O8 36°,6.78
4,O1-C2-O3-H10 -5°; O1-C2-C4-P5 68°; C2-C4-P5-C6 46°; C4-P5-C6-B7 -87°; P5-C6-B7-O8 -47°,6.96
5,O1-C2-O3-H10 1°; O1-C2-C4-P5 -87°; C2-C4-P5-C6 76°; C4-P5-C6-B7 169°; P5-C6-B7-O8 106°,9.61